**Computed bonds broken and formed (gas phase, 298.15 K, bond dissociation enthalpies in kcal/mol, from a machine-learned potential, ±0.6 kcal/mol)**

C=C(COC=COC)c1ccc(Cl)cc1 + Cl (hydrogen chloride) -> Clc1ccc(Cl)cc1 + C=CCOC=COC: ΔH 12.6 kcal/mol
  broken: C-C in C=C(COC=COC)c1ccc(Cl)cc1 115.9, Cl-H in Cl (hydrogen chloride) 103.0
  formed: C-Cl in Clc1ccc(Cl)cc1 96.9, C-H in C=CCOC=COC 109.4